Computed conformers of O=C(CC1CC1)NCc1ccco1 (isolated molecules, atoms numbered as in the SMILES, hydrogens last, from a machine-learned potential, ±0.1 kcal/mol)

| conformer | shape | ΔE (kcal/mol) |
| --- | --- | --- |
| 1 | O1-C2-C3-C4 -163°; C2-C3-C4-C5 -154°; O1-C2-N7-C8 -9°; C2-N7-C8-C9 -81°; N7-C8-C9-C10 96° | 0.00 |
| 2 | O1-C2-C3-C4 162°; C2-C3-C4-C5 84°; O1-C2-N7-C8 5°; C2-N7-C8-C9 179°; N7-C8-C9-C10 115° | 0.66 |
| 3 | O1-C2-C3-C4 65°; C2-C3-C4-C5 154°; O1-C2-N7-C8 -10°; C2-N7-C8-C9 -84°; N7-C8-C9-C10 97° | 0.82 |
| 4 | O1-C2-C3-C4 33°; C2-C3-C4-C5 159°; O1-C2-N7-C8 10°; C2-N7-C8-C9 79°; N7-C8-C9-C10 -96° | 1.11 |
| 5 | O1-C2-C3-C4 -56°; C2-C3-C4-C5 -86°; O1-C2-N7-C8 -4°; C2-N7-C8-C9 165°; N7-C8-C9-C10 -118° | 1.54 |